Computed enthalpies of homolysis (gas phase, 298.15 K, ±2 kJ/mol)

SCC1CCCC2NC12:

bond	radicals formed	enthalpy of homolysis (kJ/mol)
C-H	SCC1CCCC2N[C]12 + [H]	438.8
C-H	SCC1CCC[C]2NC21 + [H]	436.2
C-H	SCC1[CH]CCC2NC12 + [H]	410.6
C-H	SCC1C[CH]CC2NC12 + [H]	409.9
C-H	SCC1CC[CH]C2NC12 + [H]	401.9
N-H	SCC1CCCC2[N]C12 + [H]	396.8
C-H	S[CH]C1CCCC2NC12 + [H]	396.5
C-H	SC[C]1CCCC2NC12 + [H]	392.2
S-H	[S]CC1CCCC2NC12 + [H]	363.2
C-C	[CH2]S + [CH]1CCCC2NC12	336.3
C-S	[SH] + [CH2]C1CCCC2NC12	317.7

C[Si](C)(C)CCCO:

bond	radicals formed	enthalpy of homolysis (kJ/mol)
O-H	C[Si](C)(C)CCC[O] + [H]	437.9
C-H	[CH2][Si](C)(C)CCCO + [H]	424.1
C-H	C[Si](C)(C)[CH]CCO + [H]	406.7
C-H	C[Si](C)(C)C[CH]CO + [H]	405.0
C-H	C[Si](C)(C)CC[CH]O + [H]	398.6
C-O	[CH2]CC[Si](C)(C)C + [OH]	395.3
C-Si	[CH3] + C[Si](C)CCCO	389.2
C-Si	C[Si](C)C + [CH2]CCO	376.9
C-C	[CH2][Si](C)(C)C + [CH2]CO	362.5
C-C	[CH2]C[Si](C)(C)C + [CH2]O	350.6

N#CC1CC(=O)N(Cl)C1:

bond	radicals formed	enthalpy of homolysis (kJ/mol)
C-C	[C]#N + O=C1C[CH]CN1Cl	485.3
C-H	N#CC1[CH]C(=O)N(Cl)C1 + [H]	406.9
C-H	N#CC1[CH]N(Cl)C(=O)C1 + [H]	400.0
C-H	N#C[C]1CC(=O)N(Cl)C1 + [H]	378.9
Cl-N	N#CC1C[N]C(=O)C1 + [Cl]	264.4

O=[N+]([O-])CC(CO)c1ccncc1:

bond	radicals formed	enthalpy of homolysis (kJ/mol)
C-H	O=[N+]([O-])CC(CO)c1[c]cncc1 + [H]	469.8
C-H	O=[N+]([O-])CC(CO)c1c[c]ncc1 + [H]	445.4
O-H	[O]CC(C[N+](=O)[O-])c1ccncc1 + [H]	441.6
C-C	O=[N+]([O-])C[CH]CO + [c]1ccncc1	420.3
C-H	O=[N+]([O-])[CH]C(CO)c1ccncc1 + [H]	409.8
C-H	O=[N+]([O-])CC([CH]O)c1ccncc1 + [H]	399.7
C-O	[CH2]C(C[N+](=O)[O-])c1ccncc1 + [OH]	396.2
C-H	O=[N+]([O-])C[C](CO)c1ccncc1 + [H]	365.2
C-C	[CH2][N+](=O)[O-] + OC[CH]c1ccncc1	331.8
C-C	O=[N+]([O-])C[CH]c1ccncc1 + [CH2]O	319.0
C-N	O=[N+][O-] + [CH2]C(CO)c1ccncc1	253.4